## Bond dissociation enthalpies of CCCNC(=O)NCC(F)(F)F, computed (gas phase, 298.15 K, ±2 kJ/mol)

bond: radicals formed, bond dissociation enthalpy (kJ/mol)
- C-F: CCCNC(=O)NC[C](F)F + [F], 534
- N-H: CCC[N]C(=O)NCC(F)(F)F + [H], 430
- N-H: CCCNC(=O)[N]CC(F)(F)F + [H], 428
- C-H: [CH2]CCNC(=O)NCC(F)(F)F + [H], 424
- C-H: C[CH]CNC(=O)NCC(F)(F)F + [H], 417
- C-N: CCC[NH] + O=[C]NCC(F)(F)F, 400
- C-N: CCCN[C]=O + [NH]CC(F)(F)F, 396
- C-H: CCCNC(=O)N[CH]C(F)(F)F + [H], 395
- C-H: CC[CH]NC(=O)NCC(F)(F)F + [H], 393
- C-C: [CH2]NC(=O)NCCC + F[C](F)F, 390
- C-N: [CH2]CC + [NH]C(=O)NCC(F)(F)F, 385
- C-N: CCCNC([NH])=O + [CH2]C(F)(F)F, 384
- C-C: [CH3] + [CH2]CNC(=O)NCC(F)(F)F, 378
- C-C: [CH2]C + [CH2]NC(=O)NCC(F)(F)F, 349